## Calculated electron affinities of radicals (isolated molecules, 298.15 K, from a machine-learned potential, ±2 kJ/mol)

| radical | anion | electron affinity (kJ/mol) |
| --- | --- | --- |
| O=C[C]1CC1C=CCCO | O=C[C-]1CC1C=CCCO | 206 |
| [O]CCC=CC1CC1C=O | O=CC1CC1C=CCC[O-] | 226 |
| O=[N+]([O-])c1ccc(C2CC2C=C[S])cc1 | O=[N+]([O-])c1ccc(C2CC2C=C[S-])cc1 | 251 |
| [O]B(O)C=CC1CC1C(F)F | [O-]B(O)C=CC1CC1C(F)F | 330 |